Enthalpies of isomers (computed, gas phase, 298.15 K)

C16H23ClFNO2 (±1.3 kJ/mol)

isomer: relative enthalpy (kJ/mol)
C=CN1[C@H](C(=C)F)C[C@H]2C[C@@H](OCC)[C@]3([C@@H](O)Cl)CC[C@]213: 356.1
C=CN1[C@H](C(=C)F)C[C@H]2C[C@@H](OCC)[C@@]3([C@H](O)Cl)CC[C@@]213: 111.9
C=CN1[C@H](C(=C)F)C[C@H]2C[C@H](OCC)[C@@]3([C@H](O)Cl)CC[C@]213: 0.0

C10H21NSSi (±1 kJ/mol)

C=C[C@H](S/C=C\[Si](C)(C)C)N(C)C: 3.4
C=C[C@H](S/C=C/[Si](C)(C)C)N(C)C: 0.0

C11H15FN2O4S2 (±1.3 kJ/mol)

CO[C@H]1[C@@H](C(=O)c2c[nH]cc2F)SCC[C@H]1S(N)(=O)=O: 30.5
CO[C@H]1[C@H](C(=O)c2c[nH]cc2F)SCC[C@@H]1S(N)(=O)=O: 8.3
CO[C@H]1[C@H](C(=O)c2c[nH]cc2F)SCC[C@H]1S(N)(=O)=O: 0.9
CO[C@@H]1[C@H](C(=O)c2c[nH]cc2F)SCC[C@H]1S(N)(=O)=O: 0.0

C18H28N2OSi (±1.3 kJ/mol)

CC[Si](C)(C)[C@H]1CN[C@H]2CN[C@H](CC(=O)c3ccccc3)[C@H]12: 54.0
CC[Si](C)(C)[C@H]1CN[C@H]2CN[C@@H](CC(=O)c3ccccc3)[C@H]12: 48.3
CC[Si](C)(C)[C@H]1CN[C@H]2CN[C@@H](CC(=O)c3ccccc3)[C@@H]12: 26.9
CC[Si](C)(C)[C@H]1CN[C@@H]2CN[C@H](CC(=O)c3ccccc3)[C@@H]21: 0.0

C5H10O3Si (±1.7 kJ/mol)

O=C([SiH3])CC(=O)CCO: 115.6
CC(=O)[C@H](C[SiH3])C(=O)O: 0.0

C10H10FNO3S (±3 kJ/mol)

C[S@](=O)/C=N\OC(=O)Cc1ccc(F)cc1: 27.6
C[S@](=O)CC(=O)O/N=C/c1ccc(F)cc1: 0.0